Proton affinities, calculated (gas phase, 298.15 K, from a machine-learned potential, ±0.5 kcal/mol)

O=[N+]([O-])c1cc(Cc2ccccc2)ccn1:

{"ion_formed": "O=[N+]([O-])c1cc(Cc2ccccc2)cc[nH+]1", "atom": "N", "proton_affinity_kcal_per_mol": 216.1}

O=[N+]([O-])c1cc(S)ccn1:

{"ion_formed": "O=[N+]([O-])c1cc(S)cc[nH+]1", "atom": "N", "proton_affinity_kcal_per_mol": 212.2}
{"ion_formed": "O=[N+]([O-])c1cc([SH2+])ccn1", "atom": "S", "proton_affinity_kcal_per_mol": 169.3}

O=[N+]([O-])c1ccnc(Br)c1:

{"ion_formed": "O=[N+]([O-])c1cc[nH+]c(Br)c1", "atom": "N", "proton_affinity_kcal_per_mol": 204.7}

O=[N+]([O-])c1ccnc(C(F)(F)F)c1:

{"ion_formed": "O=[N+]([O-])c1cc[nH+]c(C(F)(F)F)c1", "atom": "N", "proton_affinity_kcal_per_mol": 200.5}

O=[N+]([O-])c1ccnc(C2CC2)c1:

{"ion_formed": "O=[N+]([O-])c1cc[nH+]c(C2CC2)c1", "atom": "N", "proton_affinity_kcal_per_mol": 215.5}

O=[N+]([O-])c1ccnc(Cl)c1:

{"ion_formed": "O=[N+]([O-])c1cc[nH+]c(Cl)c1", "atom": "N", "proton_affinity_kcal_per_mol": 203.6}

O=[N+]([O-])c1ccncc1:

{"ion_formed": "O=[N+]([O-])c1cc[nH+]cc1", "atom": "N", "proton_affinity_kcal_per_mol": 208.9}

OCc1cc(-c2ccccc2)ccn1:

{"ion_formed": "OCc1cc(-c2ccccc2)cc[nH+]1", "atom": "N", "proton_affinity_kcal_per_mol": 232.5}

OCc1cc(Br)ccn1:

{"ion_formed": "OCc1cc(Br)cc[nH+]1", "atom": "N", "proton_affinity_kcal_per_mol": 224.7}

OCc1cc(F)ccn1:

{"ion_formed": "OCc1cc(F)cc[nH+]1", "atom": "N", "proton_affinity_kcal_per_mol": 223.9}

OCc1cc(O)ccn1:

{"ion_formed": "OCc1cc(O)cc[nH+]1", "atom": "N", "proton_affinity_kcal_per_mol": 230.6}
{"ion_formed": "OCc1cc([OH2+])ccn1", "atom": "O", "proton_affinity_kcal_per_mol": 170.7}

OCc1cc(S)ccn1:

{"ion_formed": "OCc1cc(S)cc[nH+]1", "atom": "N", "proton_affinity_kcal_per_mol": 229.3}
{"ion_formed": "OCc1cc([SH2+])ccn1", "atom": "S", "proton_affinity_kcal_per_mol": 182.0}